**Calculated conformers of O=C(O)c1ccc(/N=C/[C@@]23NCNC[C@@H]2CN3)[nH]1 (gas phase, atoms numbered as in the SMILES, hydrogens last, from a machine-learned potential, ±0.4 kJ/mol)**

conformer,shape,energy above the lowest (kJ/mol)
1,O1-C2-O3-H19 0°; O1-C2-C4-C5 -180°; C6-C7-N8-C9 14°; N8-C9-C10-N11 127°,0.00
2,O1-C2-O3-H19 0°; O1-C2-C4-C5 0°; C6-C7-N8-C9 4°; N8-C9-C10-N11 127°,4.57
3,O1-C2-O3-H19 0°; O1-C2-C4-C5 180°; C6-C7-N8-C9 -3°; N8-C9-C10-N11 -17°,6.20
4,O1-C2-O3-H19 0°; O1-C2-C4-C5 180°; C6-C7-N8-C9 -5°; N8-C9-C10-N11 -131°,8.54
5,O1-C2-O3-H19 0°; O1-C2-C4-C5 -180°; C6-C7-N8-C9 11°; N8-C9-C10-N11 138°,18.95